Calculated conformers of O[C@@H](c1ccnnc1)[C@H]1CCCCCN1 (gas phase, atoms numbered as in the SMILES, hydrogens last, machine-learned potential, ±0.004 eV)

| conformer | shape | relative energy (eV) |
| --- | --- | --- |
| 1 | H16-O1-C2-C3 -89°; O1-C2-C3-C4 28°; O1-C2-C9-C10 178°; hydrogen bond O1-H···N15 2.08 Å | 0.000 |
| 2 | H16-O1-C2-C3 -166°; O1-C2-C3-C4 -166°; O1-C2-C9-C10 -64°; hydrogen bond O1-H···N15 2.16 Å | 0.052 |
| 3 | H16-O1-C2-C3 -96°; O1-C2-C3-C4 30°; O1-C2-C9-C10 176°; hydrogen bond O1-H···N15 2.10 Å | 0.063 |
| 4 | H16-O1-C2-C3 -97°; O1-C2-C3-C4 -146°; O1-C2-C9-C10 178°; hydrogen bond O1-H···N15 2.09 Å | 0.082 |
| 5 | H16-O1-C2-C3 -161°; O1-C2-C3-C4 10°; O1-C2-C9-C10 -59°; hydrogen bond O1-H···N15 2.23 Å | 0.099 |